## Isomers (calculated, isolated molecules, 298.15 K)

### C13H14N6O3S (±1.4 kJ/mol)

isomer: enthalpy above the lowest of these (kJ/mol)
- O=C(Oc1ccc2c(c1)NCCCC2)n1nnc(S/C=N/O)n1: 15
- O=C(Oc1ccc2c(c1)NCCCC2)n1nnc(S/C=N\O)n1: 0

### C6H6ClNO2 (±1.9 kJ/mol)

- O=[N+]([O-])[C@H]1C=C[C@H](Cl)C=C1: 339
- C#CC/C=N\OC(=O)CCl: 334
- O=N[C@@H](CCl)c1ccco1: 292
- O/N=C(/CCl)c1ccco1: 211
- N#CCOC(=O)/C=C/CCl: 82
- N#CC(=O)CCC(=O)CCl: 75
- N#CCC(=O)C(=O)CCCl: 69
- N#C/C(O)=C/C(=O)CCCl: 62
- N#CC/C(O)=C/C(=O)CCl: 44
- N#CC[C@@H]1COC(=O)[C@H]1Cl: 14
- N#C[C@@H]1COC(=O)[C@H]1CCl: 7
- N#CC[C@@H]1C(=O)OC[C@@H]1Cl: 0

### C13H17N7 (±4 kJ/mol)

- C[C@@H](CN)c1cncc(CN2CNc3cnncc32)n1: 1
- c1cc2c(nn1)[C@@H](N[C@@H]1CCCc3n[nH]cc3N1)CN2: 0

### C20H38Si (±1.3 kJ/mol)

- C[Si](C)(C)[C@@H]1C[C@@H]2CCCC[C@@]2(CC2CCCCCC2)C1: 12
- C[Si](C)(C)[C@@H]1C[C@H]2CCCC[C@]2(CC2CCCCCC2)C1: 9
- C[Si](C)(C)[C@@H]1C[C@@H]2CCCC[C@]2(CC2CCCCCC2)C1: 1
- C[Si](C)(C)[C@@H]1C[C@H]2CCCC[C@@]2(CC2CCCCCC2)C1: 0

### C15H21F2N2O2PS (±1.4 kJ/mol)

- CP(C)[C@@H]1C[C@@H]2CCN[C@H]2[C@H](C(=O)c2ccc(F)s2)[C@@]1(F)NO: 10
- CP(C)[C@@H]1C[C@@H]2CCN[C@H]2[C@@H](C(=O)c2ccc(F)s2)[C@]1(F)NO: 8
- CP(C)[C@@H]1C[C@@H]2CCN[C@@H]2[C@@H](C(=O)c2ccc(F)s2)[C@]1(F)NO: 2
- CP(C)[C@@H]1C[C@@H]2CCN[C@@H]2[C@@H](C(=O)c2ccc(F)s2)[C@@]1(F)NO: 0

### C15H26N2OS (±1.2 kJ/mol)

- CN[C@@]12CSCC[C@H]1CCC[C@@H]1C[C@@H](C(C)=O)N[C@@H]12: 21
- CN[C@@]12CSCC[C@@H]1CCC[C@@H]1C[C@@H](C(C)=O)N[C@@H]12: 14
- CN[C@@]12CSCC[C@@H]1CCC[C@H]1C[C@@H](C(C)=O)N[C@@H]12: 6
- CN[C@@]12CSCC[C@@H]1CCC[C@H]1C[C@H](C(C)=O)N[C@@H]12: 0

### C4H5FO (±1.2 kJ/mol)

- OCC=C=CF: 141
- OC=C=CCF: 125
- O=C1C[C@@H]1CF: 106
- OC1=C[C@@H](F)C1: 65
- O=C[C@@H]1C[C@H]1F: 51
- C=C[C@@H](F)C=O: 35
- O=C1CC[C@@H]1F: 27
- C/C(C=O)=C\F: 0

### C14H16OS (±1.1 kJ/mol)

- C=C[C@@H](S/C=C/[C@@H]1CO1)c1ccc(C)cc1: 6
- C=C[C@@H](S/C=C/[C@H]1CO1)c1ccc(C)cc1: 4
- C=C[C@@H](S/C=C\[C@H]1CO1)c1ccc(C)cc1: 2
- C=C[C@@H](S/C=C\[C@@H]1CO1)c1ccc(C)cc1: 0